**Conformers (calculated, isolated molecules, atoms numbered as in the SMILES, hydrogens last, ±0.1 kcal/mol)**

CCO[C@@H]1CCCCC[C@@H]1/C=N/O:

conformer,shape,ΔE (kcal/mol)
1,C1-C2-O3-C4 -169°; C2-O3-C4-C5 -66°; C9-C10-C11-N12 122°; C11-N12-O13-H32 180°,0.00
2,C1-C2-O3-C4 76°; C2-O3-C4-C5 -126°; C9-C10-C11-N12 125°; C11-N12-O13-H32 179°,1.33
3,C1-C2-O3-C4 175°; C2-O3-C4-C5 -161°; C9-C10-C11-N12 1°; C11-N12-O13-H32 -180°,1.35
4,C1-C2-O3-C4 74°; C2-O3-C4-C5 -116°; C9-C10-C11-N12 123°; C11-N12-O13-H32 179°,1.69

CCO[C@@H]1CCCCC[C@H]1/C=N/O:

conformer,shape,ΔE (kcal/mol)
1,C1-C2-O3-C4 178°; C2-O3-C4-C5 -84°; C9-C10-C11-N12 1°; C11-N12-O13-H32 180°,0.00
2,C1-C2-O3-C4 -84°; C2-O3-C4-C5 -88°; C9-C10-C11-N12 11°; C11-N12-O13-H32 179°,1.38
3,C1-C2-O3-C4 178°; C2-O3-C4-C5 -84°; C9-C10-C11-N12 134°; C11-N12-O13-H32 179°,1.74
4,C1-C2-O3-C4 -169°; C2-O3-C4-C5 -73°; C9-C10-C11-N12 -107°; C11-N12-O13-H32 178°,1.76
5,C1-C2-O3-C4 72°; C2-O3-C4-C5 -106°; C9-C10-C11-N12 115°; C11-N12-O13-H32 -180°,2.02

CCO[C@@H]1CCCCCC[C@H]1CC:

conformer,shape,ΔE (kcal/mol)
1,C1-C2-O3-C4 -84°; C2-O3-C4-C5 -87°; C10-C11-C12-C13 -64°,0.00
2,C1-C2-O3-C4 180°; C2-O3-C4-C5 -83°; C10-C11-C12-C13 -68°,0.13
3,C1-C2-O3-C4 -163°; C2-O3-C4-C5 68°; C10-C11-C12-C13 -58°,0.29
4,C1-C2-O3-C4 72°; C2-O3-C4-C5 -109°; C10-C11-C12-C13 -64°,0.88
5,C1-C2-O3-C4 170°; C2-O3-C4-C5 -163°; C10-C11-C12-C13 -66°,1.29